One bond to hydrogen stretched or pressed: calculated positions (Å) and forces (eV/Å, ±0.009); atoms in the order of the SMILES, hydrogens last

molecule,bond,relaxed length (Å),length (Å),"force on H, away from its neighbour (eV/Å)",energy above the relaxed shape (eV)
Nc1ccc(COC(=O)/C=C/CF)cc1,C6–H20,1.086,0.955,6.544,0.377
C=C[C@H](N/C=C\C=O)S(C)(=O)=O,C10–H21,1.086,1.304,-4.101,0.545
COP(=O)(/C=C\C1CC1)OC,C1–H14,1.086,1.195,-2.670,0.160
C=CCCO/C=C/C#N,C6–H17,1.080,1.189,-2.812,0.168
CN(C)/C=C/C=C\C1CC1,C8–H21,1.080,1.404,-4.683,1.029
O=[N+]([O-])N/C=C/O,O7–H11,0.961,0.845,8.992,0.453

**Nc1ccc(COC(=O)/C=C/CF)cc1**

atom x y z Fx Fy Fz
N1 2.244 -4.162 -1.089 -0.009 0.007 -0.016
C2 1.234 -3.227 -0.858 0.023 -0.008 0.001
C3 0.455 -2.748 -1.913 -0.012 -0.011 -0.035
C4 -0.587 -1.867 -1.668 0.024 -0.012 -0.012
C5 -0.881 -1.439 -0.374 -0.024 0.013 -0.124
C6 -1.997 -0.472 -0.132 2.332 0.526 -5.792
O7 -1.570 0.899 -0.325 0.056 0.136 -0.075
C8 -1.005 1.487 0.740 -0.040 -0.034 -0.067
O9 -0.876 0.959 1.818 -0.008 -0.035 0.030
C10 -0.579 2.864 0.407 -0.011 0.000 -0.003
C11 0.000 3.616 1.340 0.025 0.022 0.005
C12 0.471 5.009 1.125 -0.007 -0.017 0.001
F13 0.242 5.425 -0.171 -0.004 0.008 -0.005
C14 -0.100 -1.920 0.676 -0.011 0.001 0.024
C15 0.942 -2.805 0.440 0.017 -0.006 0.032
H16 2.967 -4.175 -0.390 -0.002 0.002 0.002
H17 2.632 -4.134 -2.018 -0.005 0.003 0.012
H18 0.663 -3.076 -2.924 0.001 0.004 0.013
H19 -1.183 -1.506 -2.497 0.006 -0.004 0.012
H20 -2.349 -0.559 0.752 -2.396 -0.586 6.061
H21 -2.791 -0.602 -0.863 0.040 -0.006 -0.064
H22 -0.753 3.224 -0.595 0.006 -0.005 -0.004
H23 0.149 3.201 2.331 -0.002 0.001 0.007
H24 1.542 5.086 1.318 0.006 -0.005 -0.001
H25 -0.050 5.696 1.794 -0.005 0.008 0.004
H26 -0.306 -1.586 1.683 0.008 0.002 0.001
H27 1.535 -3.174 1.267 -0.008 0.001 -0.010

**C=C[C@H](N/C=C\C=O)S(C)(=O)=O**

atom x y z Fx Fy Fz
C1 1.886 -1.224 -1.532 -0.010 0.023 0.017
C2 0.758 -0.657 -1.953 0.005 0.001 -0.033
C3 -0.020 0.363 -1.182 -0.003 0.001 -0.019
N4 0.484 0.601 0.127 0.000 0.009 0.001
C5 0.232 1.722 0.831 0.005 0.014 0.025
C6 0.552 1.862 2.150 -0.010 0.000 -0.025
C7 1.128 0.783 2.899 -0.006 0.018 -0.001
O8 1.408 -0.326 2.432 0.004 -0.022 -0.005
S9 -1.784 -0.105 -1.120 0.108 -0.140 -0.150
C10 -1.801 -1.569 -0.135 1.895 -2.537 -1.669
O11 -2.189 -0.433 -2.457 -0.015 0.036 0.022
O12 -2.457 0.935 -0.396 -0.006 -0.034 0.039
H13 2.346 -0.971 -0.586 0.003 -0.010 -0.004
H14 2.389 -1.955 -2.146 0.007 -0.007 -0.010
H15 0.327 -0.921 -2.910 0.006 0.005 0.016
H16 -0.082 1.302 -1.743 0.002 -0.001 0.005
H17 0.876 -0.158 0.680 0.004 -0.017 0.008
H18 -0.246 2.526 0.286 0.003 -0.010 0.003
H19 0.344 2.795 2.646 0.000 0.005 0.006
H20 1.321 0.974 3.964 0.003 0.002 0.008
H21 -1.106 -2.495 -0.734 -2.177 2.916 1.890
H22 -2.848 -1.859 -0.069 0.069 -0.136 -0.081
H23 -1.407 -1.342 0.851 0.115 -0.114 -0.041

**COP(=O)(/C=C\C1CC1)OC**

atom x y z Fx Fy Fz
C1 2.694 -1.052 -0.143 -0.275 -0.853 2.228
O2 2.402 0.349 -0.131 0.031 -0.122 0.034
P3 0.952 0.791 0.358 -0.059 -0.034 0.035
O4 0.499 0.069 1.548 0.009 0.026 -0.018
C5 -0.080 0.705 -1.078 0.033 0.016 -0.016
C6 -1.188 -0.039 -1.210 -0.021 -0.025 0.029
C7 -1.818 -0.911 -0.215 0.017 0.002 0.014
C8 -2.502 -2.164 -0.720 0.006 0.023 -0.008
C9 -3.327 -1.016 -0.241 -0.017 0.012 -0.025
O10 1.154 2.347 0.506 0.011 0.022 0.002
C11 1.921 2.827 1.618 0.026 0.020 -0.009
H12 2.035 -1.572 -0.839 -0.020 -0.014 0.099
H13 3.722 -1.151 -0.474 0.008 -0.018 0.084
H14 2.562 -1.510 0.953 0.284 1.001 -2.459
H15 0.253 1.300 -1.920 0.000 -0.003 0.013
H16 -1.699 0.000 -2.169 -0.012 0.001 -0.021
H17 -1.338 -0.965 0.749 -0.002 0.006 -0.014
H18 -2.430 -3.041 -0.097 -0.004 -0.019 0.008
H19 -2.469 -2.352 -1.783 0.000 -0.001 0.003
H20 -3.851 -0.428 -0.981 0.011 -0.009 0.012
H21 -3.824 -1.101 0.712 0.001 -0.005 0.005
H22 1.797 3.904 1.636 -0.002 -0.016 -0.004
H23 1.552 2.392 2.543 -0.010 -0.007 0.015
H24 2.972 2.577 1.482 -0.015 -0.001 -0.007

**C=CCCO/C=C/C#N**

atom x y z Fx Fy Fz
C1 -2.799 -1.563 1.085 -0.001 -0.004 0.014
C2 -1.972 -1.132 0.135 0.027 -0.009 -0.012
C3 -0.563 -1.613 -0.026 -0.025 0.004 -0.015
C4 0.452 -0.496 0.096 -0.017 0.009 0.039
O5 0.228 0.410 -0.985 0.008 0.120 -0.095
C6 1.020 1.482 -1.047 -0.655 1.437 -2.073
C7 2.012 1.806 -0.200 0.016 0.092 -0.066
C8 2.761 2.996 -0.426 -0.017 -0.028 0.009
N9 3.381 3.960 -0.596 0.013 0.020 -0.002
H10 -3.807 -1.184 1.167 -0.006 0.001 0.001
H11 -2.489 -2.311 1.804 -0.001 0.002 -0.001
H12 -2.310 -0.384 -0.572 -0.005 0.007 -0.005
H13 -0.433 -2.084 -1.002 0.000 0.003 0.001
H14 -0.339 -2.363 0.734 0.009 -0.007 0.010
H15 1.471 -0.880 0.031 0.032 -0.012 0.001
H16 0.332 0.041 1.041 0.004 -0.006 -0.006
H17 0.755 2.169 -1.980 0.634 -1.619 2.210
H18 2.278 1.206 0.655 -0.017 -0.011 -0.010

**CN(C)/C=C/C=C\C1CC1**

atom x y z Fx Fy Fz
C1 -0.056 4.042 0.412 0.024 0.022 0.001
N2 -0.650 2.727 0.538 0.004 -0.037 0.013
C3 -1.697 2.456 -0.418 0.001 -0.010 0.010
C4 0.231 1.698 0.808 0.037 0.032 0.030
C5 0.143 0.416 0.396 -0.026 0.036 -0.005
C6 1.098 -0.580 0.839 0.008 0.034 0.007
C7 1.123 -1.878 0.490 -0.278 0.267 -0.120
C8 0.179 -2.561 -0.409 -2.954 2.053 -1.561
C9 0.701 -3.653 -1.312 -0.162 0.151 -0.161
C10 -0.160 -4.008 -0.140 -0.158 0.120 0.008
H11 -0.826 4.804 0.527 -0.003 -0.004 -0.002
H12 0.434 4.185 -0.560 0.003 0.001 0.007
H13 0.687 4.181 1.195 -0.021 -0.002 -0.013
H14 -2.349 3.324 -0.483 -0.007 0.004 -0.006
H15 -1.300 2.236 -1.418 -0.003 0.000 0.001
H16 -2.289 1.604 -0.086 0.010 0.001 -0.009
H17 1.052 1.991 1.455 -0.004 0.000 -0.004
H18 -0.654 0.114 -0.268 0.032 0.022 0.031
H19 1.870 -0.227 1.515 -0.003 -0.015 -0.009
H20 1.911 -2.501 0.900 -0.020 -0.063 -0.030
H21 -0.861 -1.782 -0.940 3.457 -2.622 1.763
H22 0.275 -3.732 -2.302 0.026 -0.028 0.043
H23 1.756 -3.875 -1.249 0.039 0.030 0.001
H24 -1.172 -4.332 -0.325 0.004 -0.024 -0.022
H25 0.316 -4.469 0.713 -0.007 0.032 0.027

**O=[N+]([O-])N/C=C/O**

atom x y z Fx Fy Fz
O1 -0.557 -2.534 -1.643 0.000 0.016 0.005
N2 0.074 -1.636 -1.115 -0.029 -0.027 -0.005
O3 1.280 -1.510 -1.077 0.029 0.009 0.003
N4 -0.694 -0.626 -0.528 -0.003 0.022 -0.008
C5 -0.049 0.135 0.479 0.032 -0.028 0.060
C6 0.032 1.455 0.315 -0.083 0.145 -0.207
O7 0.572 2.329 1.187 -3.383 4.214 -6.974
H8 -1.599 -1.026 -0.327 0.005 0.001 0.002
H9 0.363 -0.377 1.341 -0.004 0.000 -0.001
H10 -0.357 1.937 -0.570 -0.004 -0.044 0.021
H11 0.892 1.911 1.848 3.440 -4.310 7.104